**Calculated conformers (isolated molecules, atoms numbered as in the SMILES, hydrogens last, ±0.1 kcal/mol)**

CC(=O)[C@@H](O)C(=O)OCN

| conformer | shape | ΔE (kcal/mol) |
| --- | --- | --- |
| 1 | C1-C2-C4-O5 167°; C2-C4-O5-H15 15°; C2-C4-C6-O7 81°; C4-C6-O8-C9 179°; C6-O8-C9-N10 178°; hydrogen bond O5-H···O3 2.00 Å | 0.00 |
| 2 | C1-C2-C4-O5 -32°; C2-C4-O5-H15 117°; C2-C4-C6-O7 -115°; C4-C6-O8-C9 -178°; C6-O8-C9-N10 178°; hydrogen bond O5-H···O7 2.02 Å | 0.23 |
| 3 | C1-C2-C4-O5 179°; C2-C4-O5-H15 4°; C2-C4-C6-O7 -18°; C4-C6-O8-C9 173°; C6-O8-C9-N10 -176°; hydrogen bond O5-H···O3 1.97 Å | 1.51 |

19
CC(=O)[C@@H](O)C(=O)OCN conformer 1, 0.00 kcal/mol
C 2.07 1.66 -0.99
C 1.56 0.28 -1.25
O 2.27 -0.70 -1.31
C 0.05 0.08 -1.46
O -0.20 -1.19 -1.95
C -0.65 0.38 -0.13
O -0.89 1.51 0.23
O -0.90 -0.71 0.57
C -1.56 -0.48 1.86
N -1.82 -1.70 2.51
H 1.42 2.20 -0.30
H 2.05 2.21 -1.94
H 3.09 1.62 -0.62
H -0.30 0.84 -2.16
H 0.61 -1.69 -1.81
H -0.90 0.14 2.45
H -2.48 0.06 1.66
H -2.44 -2.29 1.97
H -0.97 -2.21 2.71

19
CC(=O)[C@@H](O)C(=O)OCN conformer 2, 0.23 kcal/mol
C 2.59 0.94 0.23
C 1.45 0.89 -0.76
O 0.97 1.87 -1.27
C 0.90 -0.51 -1.09
O 1.90 -1.48 -1.03
C -0.19 -0.86 -0.09
O -0.06 -1.77 0.69
O -1.24 -0.06 -0.17
C -2.31 -0.33 0.81
N -3.36 0.60 0.67
H 3.47 0.49 -0.23
H 2.35 0.34 1.11
H 2.78 1.97 0.50
H 0.46 -0.45 -2.08
H 1.65 -2.09 -0.32
H -2.66 -1.34 0.64
H -1.86 -0.26 1.80
H -3.05 1.55 0.83
H -3.80 0.54 -0.24

19
CC(=O)[C@@H](O)C(=O)OCN conformer 3, 1.51 kcal/mol
C -2.01 0.75 -1.93
C -0.54 0.61 -2.16
O 0.05 1.16 -3.07
C 0.27 -0.28 -1.22
O 1.62 -0.30 -1.60
C 0.18 0.24 0.21
O -0.17 1.36 0.50
O 0.57 -0.68 1.08
C 0.68 -0.22 2.47
N 1.19 -1.23 3.30
H -2.49 1.12 -2.83
H -2.44 -0.21 -1.63
H -2.16 1.45 -1.11
H -0.15 -1.29 -1.25
H 1.68 0.33 -2.34
H -0.32 0.08 2.79
H 1.33 0.65 2.46
H 2.12 -1.52 3.01
H 0.59 -2.04 3.33

CSCC(=O)OC(=O)CCC(C)=O

| conformer | shape | ΔE (kcal/mol) |
| --- | --- | --- |
| 1 | C1-S2-C3-C4 -59°; S2-C3-C4-O5 128°; C3-C4-O6-C7 -33°; C4-O6-C7-O8 -28°; O6-C7-C9-C10 26° | 0.00 |
| 2 | C1-S2-C3-C4 -61°; S2-C3-C4-O5 107°; C3-C4-O6-C7 126°; C4-O6-C7-O8 -11°; O6-C7-C9-C10 -178° | 0.23 |
| 3 | C1-S2-C3-C4 59°; S2-C3-C4-O5 -129°; C3-C4-O6-C7 37°; C4-O6-C7-O8 24°; O6-C7-C9-C10 -178° | 0.53 |
| 4 | C1-S2-C3-C4 74°; S2-C3-C4-O5 -30°; C3-C4-O6-C7 46°; C4-O6-C7-O8 17°; O6-C7-C9-C10 150° | 0.82 |
| 5 | C1-S2-C3-C4 -68°; S2-C3-C4-O5 4°; C3-C4-O6-C7 -166°; C4-O6-C7-O8 -152°; O6-C7-C9-C10 152° | 1.71 |

OB(O)/C=C(/c1ccc(F)cc1)C1CC1

| conformer | shape | ΔE (kcal/mol) |
| --- | --- | --- |
| 1 | H16-O1-B2-O3 -177°; O1-B2-O3-H17 0°; O1-B2-C4-C5 3°; C4-C5-C6-C7 36°; C4-C5-C13-C14 -140° | 0.00 |
| 2 | H16-O1-B2-O3 0°; O1-B2-O3-H17 -180°; O1-B2-C4-C5 2°; C4-C5-C6-C7 -81°; C4-C5-C13-C14 140° | 0.65 |
| 3 | H16-O1-B2-O3 0°; O1-B2-O3-H17 0°; O1-B2-C4-C5 -172°; C4-C5-C6-C7 141°; C4-C5-C13-C14 76° | 4.69 |

OB(O)/C=C(\c1ccc(F)cc1)C1CC1

| conformer | shape | ΔE (kcal/mol) |
| --- | --- | --- |
| 1 | H16-O1-B2-O3 0°; O1-B2-O3-H17 -180°; O1-B2-C4-C5 179°; C4-C5-C6-C7 90°; C4-C5-C13-C14 -144° | 0.00 |
| 2 | H16-O1-B2-O3 0°; O1-B2-O3-H17 -179°; O1-B2-C4-C5 177°; C4-C5-C6-C7 -59°; C4-C5-C13-C14 -12° | 1.03 |
| 3 | H16-O1-B2-O3 0°; O1-B2-O3-H17 -179°; O1-B2-C4-C5 179°; C4-C5-C6-C7 107°; C4-C5-C13-C14 84° | 1.64 |
| 4 | H16-O1-B2-O3 179°; O1-B2-O3-H17 -180°; O1-B2-C4-C5 20°; C4-C5-C6-C7 -130°; C4-C5-C13-C14 83° | 3.36 |